## Electron affinities of radicals, computed (gas phase, 298.15 K, ±2 kJ/mol)

radical: anion; electron affinity (kJ/mol)
CCC1(C([NH])=O)OCCCC1N: CCC1(C([NH-])=O)OCCCC1N; 313
CCC1(C)CCCCC1(SCC[O])S(C)(=O)=O: CCC1(C)CCCCC1(SCC[O-])S(C)(=O)=O; 280
[CH2]S(=O)(=O)C1(SCCO)CCCCC1(C)CC: [CH2-]S(=O)(=O)C1(SCCO)CCCCC1(C)CC; 245
CCC1(CC[O])CCSCO1: CCC1(CC[O-])CCSCO1; 217